Conformers, calculated (isolated molecules, atoms numbered as in the SMILES, hydrogens last, ±0.1 kcal/mol)

**COC(=O)c1cccc(/C=C/CC#N)c1**

conformer: shape, relative energy (kcal/mol)
1: C1-O2-C3-O4 0°; O2-C3-C5-C6 -2°; C8-C9-C10-C11 171°; C10-C11-C12-C13 1°, 0.00
2: C1-O2-C3-O4 0°; O2-C3-C5-C6 -178°; C8-C9-C10-C11 -166°; C10-C11-C12-C13 0°, 0.28
3: C1-O2-C3-O4 0°; O2-C3-C5-C6 179°; C8-C9-C10-C11 -15°; C10-C11-C12-C13 0°, 0.39
4: C1-O2-C3-O4 0°; O2-C3-C5-C6 -1°; C8-C9-C10-C11 -14°; C10-C11-C12-C13 0°, 0.57
5: C1-O2-C3-O4 0°; O2-C3-C5-C6 2°; C8-C9-C10-C11 -165°; C10-C11-C12-C13 -121°, 1.06

**COC(=O)c1cccc(/C=C\CC#N)c1**

1: C1-O2-C3-O4 -1°; O2-C3-C5-C6 180°; C8-C9-C10-C11 -140°; C10-C11-C12-C13 -102°, 0.00
2: C1-O2-C3-O4 1°; O2-C3-C5-C6 0°; C8-C9-C10-C11 -43°; C10-C11-C12-C13 104°, 0.16
3: C1-O2-C3-O4 0°; O2-C3-C5-C6 179°; C8-C9-C10-C11 44°; C10-C11-C12-C13 -103°, 0.25
4: C1-O2-C3-O4 0°; O2-C3-C5-C6 -180°; C8-C9-C10-C11 -140°; C10-C11-C12-C13 139°, 0.58

**CNCC(=O)COC(=O)c1nc(Cl)cc(OC(=O)c2ccsc2)n1**

1: C1-N2-C3-C4 -71°; N2-C3-C4-O5 -16°; C3-C4-C6-O7 168°; C4-C6-O7-C8 -70°; C6-O7-C8-O9 -5°, 0.00
2: C1-N2-C3-C4 80°; N2-C3-C4-O5 -146°; C3-C4-C6-O7 171°; C4-C6-O7-C8 -71°; C6-O7-C8-O9 -5°, 0.11
3: C1-N2-C3-C4 -159°; N2-C3-C4-O5 14°; C3-C4-C6-O7 -7°; C4-C6-O7-C8 -82°; C6-O7-C8-O9 -1°, 0.25
4: C1-N2-C3-C4 -174°; N2-C3-C4-O5 -118°; C3-C4-C6-O7 -1°; C4-C6-O7-C8 -92°; C6-O7-C8-O9 -18°, 1.14
5: C1-N2-C3-C4 177°; N2-C3-C4-O5 -141°; C3-C4-C6-O7 -151°; C4-C6-O7-C8 64°; C6-O7-C8-O9 2°, 1.32

**COc1ccc(-c2cccc(/C=C/C=O)c2)cc1**

1: C1-O2-C3-C4 -1°; C5-C6-C7-C8 -142°; C10-C11-C12-C13 177°; C12-C13-C14-O15 180°, 0.00
2: C1-O2-C3-C4 -1°; C5-C6-C7-C8 -143°; C10-C11-C12-C13 -2°; C12-C13-C14-O15 -180°, 0.06
3: C1-O2-C3-C4 -180°; C5-C6-C7-C8 143°; C10-C11-C12-C13 -4°; C12-C13-C14-O15 179°, 0.06
4: C1-O2-C3-C4 1°; C5-C6-C7-C8 -37°; C10-C11-C12-C13 -176°; C12-C13-C14-O15 -180°, 0.07

**COc1ccc(-c2cccc(/C=C\C=O)c2)cc1**

1: C1-O2-C3-C4 -178°; C5-C6-C7-C8 -36°; C10-C11-C12-C13 -143°; C12-C13-C14-O15 -171°, 0.00
2: C1-O2-C3-C4 -1°; C5-C6-C7-C8 -142°; C10-C11-C12-C13 42°; C12-C13-C14-O15 -173°, 0.31
3: C1-O2-C3-C4 180°; C5-C6-C7-C8 -142°; C10-C11-C12-C13 41°; C12-C13-C14-O15 -172°, 0.33
4: C1-O2-C3-C4 179°; C5-C6-C7-C8 -141°; C10-C11-C12-C13 -141°; C12-C13-C14-O15 -173°, 0.35
5: C1-O2-C3-C4 178°; C5-C6-C7-C8 37°; C10-C11-C12-C13 -41°; C12-C13-C14-O15 173°, 0.39

**CC[C@H]1CCC[C@H](C(C)=O)N1**

1: C1-C2-C3-C4 175°; C6-C7-C8-C9 44°; C2 on C3 equatorial; C8 on C7 axial, 0.00
2: C1-C2-C3-C4 172°; C6-C7-C8-C9 -168°; C2 on C3 equatorial; C8 on C7 axial, 0.47
3: C1-C2-C3-C4 -59°; C6-C7-C8-C9 45°; C2 on C3 equatorial; C8 on C7 axial, 0.82
4: C1-C2-C3-C4 62°; C6-C7-C8-C9 -168°; C2 on C3 equatorial; C8 on C7 axial, 0.93
5: C1-C2-C3-C4 -64°; C6-C7-C8-C9 -168°; C2 on C3 equatorial; C8 on C7 axial, 1.59